## Computed heats of reaction (isolated molecules, 298.15 K, ±0.03 eV)

reaction: reaction enthalpy (eV) | ΔG (eV)
- acetic acid (CC(=O)O) + OC=CC1CC1 -> CC(=O)OC=CC1CC1 + water (O): -0.019 | 0.017
- CC(=O)OCCC1CC1 -> CC(=O)OC=CC1CC1 + hydrogen ([H][H]): 1.211 | 0.827
- CC(=O)OC(Cl)CC1CC1 -> CC(=O)OC=CC1CC1 + hydrogen chloride (Cl): 0.653 | 0.176
- CCCC=COC(C)=O -> CC(=O)OC=CC1CC1 + hydrogen ([H][H]): 1.533 | 1.187
- ethane (CC) + O=COC=CC1CC1 -> CC(=O)OC=CC1CC1 + methane (C): -0.533 | -0.534
- CC(=O)OC(Br)C(Br)C1CC1 -> CC(=O)OC=CC1CC1 + bromine (BrBr): 1.194 | 0.673
- CC(=O)OC(Br)CC1CC1 -> CC(=O)OC=CC1CC1 + hydrogen bromide (Br): 0.693 | 0.214
- CC(=O)OCC(Br)C1CC1 -> CC(=O)OC=CC1CC1 + hydrogen bromide (Br): 0.732 | 0.244
- CC(=O)OC(O)CN(C)C -> CC(=O)OC=CN(C)C + water (O): 0.661 | 0.143
- CC(=O)OC1CC=CCC1N(C)C -> CC(=O)OC=CN(C)C + 1,3-butadiene (C=CC=C): 1.654 | 0.991
- CC(=O)OC=CN(C)CCl + hydrogen chloride (Cl) -> CC(=O)OC=CN(C)C + chlorine (ClCl): 1.439 | 1.415
- CC(=O)OCC(Br)N(C)C -> CC(=O)OC=CN(C)C + hydrogen bromide (Br): 0.927 | 0.439
- acetic acid (CC(=O)O) + CN(C)C=CO -> CC(=O)OC=CN(C)C + water (O): 0.037 | 0.085
- CC(=O)OCCN(C)C -> CC(=O)OC=CN(C)C + hydrogen ([H][H]): 1.164 | 0.754
- CC(=O)OCC(O)N(C)C -> CC(=O)OC=CN(C)C + water (O): 0.532 | -0.021
- CC(=O)OC(Br)C(Br)N(C)C -> CC(=O)OC=CN(C)C + bromine (BrBr): 1.344 | 0.833
- CC(=O)OCC(Br)[N+](=O)[O-] -> CC(=O)OC=C[N+](=O)[O-] + hydrogen bromide (Br): 0.599 | 0.128
- acetic acid (CC(=O)O) + O=[N+]([O-])C=CO -> CC(=O)OC=C[N+](=O)[O-] + water (O): 0.359 | 0.377
- CC(=O)OC1CC=CCC1[N+](=O)[O-] -> CC(=O)OC=C[N+](=O)[O-] + 1,3-butadiene (C=CC=C): 1.997 | 1.359
- O=C(CCl)OC=C[N+](=O)[O-] + hydrogen chloride (Cl) -> CC(=O)OC=C[N+](=O)[O-] + chlorine (ClCl): 0.928 | 0.893
- CC(=O)OC(Br)C[N+](=O)[O-] -> CC(=O)OC=C[N+](=O)[O-] + hydrogen bromide (Br): 0.750 | 0.283
- ethane (CC) + O=COC=C[N+](=O)[O-] -> CC(=O)OC=C[N+](=O)[O-] + methane (C): -0.490 | -0.476
- CC(=O)OC(Cl)C[N+](=O)[O-] -> CC(=O)OC=C[N+](=O)[O-] + hydrogen chloride (Cl): 0.684 | 0.220
- CC(=O)OC=CN + 2 water (O) -> CC(=O)OC=C[N+](=O)[O-] + 3 hydrogen ([H][H]): 4.825 | 4.690
- CC(C)(C=CB(O)O)CCl + hydrogen chloride (Cl) -> CC(C)(C)C=CB(O)O + chlorine (ClCl): 1.232 | 1.208
- CC(C)(C)C1CC=CCC1B(O)O -> CC(C)(C)C=CB(O)O + 1,3-butadiene (C=CC=C): 1.416 | 0.726
- CC(C)(C)CCB(O)O -> CC(C)(C)C=CB(O)O + hydrogen ([H][H]): 1.122 | 0.751
- CC(C)(C)C(Br)CB(O)O -> CC(C)(C)C=CB(O)O + hydrogen bromide (Br): 0.697 | 0.208
- CC(C)(C)C(Cl)CB(O)O -> CC(C)(C)C=CB(O)O + hydrogen chloride (Cl): 0.630 | 0.146
- CC(C)(C)CC(O)B(O)O -> CC(C)(C)C=CB(O)O + water (O): 0.240 | -0.268
- CC(C)(C)CC(Cl)B(O)O -> CC(C)(C)C=CB(O)O + hydrogen chloride (Cl): 0.498 | 0.011
- ethane (CC) + CC(C)C=CB(O)O -> CC(C)(C)C=CB(O)O + methane (C): -0.215 | -0.147